Computed bond lengths and angles (isolated molecules, atoms numbered as in the SMILES, hydrogens last)

NCc1ncc2cc(Br)ccc2n1:

bond     length (Å)
N1-C2    1.447
C2-C3    1.510
C3:N4    1.370
N4:C5    1.306
C5:C6    1.417
C6:C7    1.412
C7:C8    1.369
C8-Br9   1.886
C8:C10   1.412
C10:C11  1.372
C11:C12  1.413
C12:N13  1.364
N13:C3   1.308
C12:C6   1.408

angle       value (degrees)
N1-C2-C3    116.9
C2-C3-N4    114.3
C2-C3-N13   119.3
N4-C3-N13   126.5
C3-N4-C5    116.6
N4-C5-C6    122.8
C5-C6-C7    123.5
C5-C6-C12   115.9
C7-C6-C12   120.7
C6-C7-C8    118.6
C7-C8-Br9   120.0
C7-C8-C10   121.6
Br9-C8-C10  118.5
C8-C10-C11  120.1

NCc1ncc2cncc(C(F)(F)F)c2n1:

bond     length (Å)
N1-C2    1.444
C2-C3    1.509
C3:N4    1.371
N4:C5    1.306
C5:C6    1.415
C6:C7    1.412
C7:N8    1.312
N8:C9    1.359
C9:C10   1.373
C10-C11  1.502
C11-F12  1.334
C11-F13  1.339
C11-F14  1.335
C10:C15  1.416
C15:N16  1.359
N16:C3   1.311
C15:C6   1.403

angle       value (degrees)
N1-C2-C3    117.0
C2-C3-N4    114.4
C2-C3-N16   118.9
N4-C3-N16   126.7
C3-N4-C5    116.5
N4-C5-C6    122.4
C5-C6-C7    124.4
C5-C6-C15   116.3
C7-C6-C15   119.3
C6-C7-N8    123.4
C7-N8-C9    117.2
N8-C9-C10   124.5
C9-C10-C11  120.9
C9-C10-C15  118.6

NCc1nccc2nn[nH]c12:

bond     length (Å)
N1-C2    1.467
C2-C3    1.502
C3:N4    1.320
N4:C5    1.359
C5:C6    1.378
C6:C7    1.399
C7:N8    1.376
N8:N9    1.296
N9:N10   1.344
N10:C11  1.356
C11:C3   1.404
C11:C7   1.392

angle       value (degrees)
N1-C2-C3    110.9
C2-C3-N4    118.7
C2-C3-C11   122.3
N4-C3-C11   119.0
C3-N4-C5    119.7
N4-C5-C6    125.0
C5-C6-C7    115.7
C6-C7-N8    132.1
C6-C7-C11   119.2
N8-C7-C11   108.6
C7-N8-N9    107.8
N8-N9-N10   109.3
N9-N10-C11  110.5
N10-C11-C3  135.0

NCc1nccnc1O:

bond   length (Å)
N1-C2  1.470
C2-C3  1.505
C3:N4  1.324
N4:C5  1.340
C5:C6  1.382
C6:N7  1.338
N7:C8  1.319
C8-O9  1.339
C8:C3  1.417

angle     value (degrees)
N1-C2-C3  111.0
C2-C3-N4  117.5
C2-C3-C8  121.5
N4-C3-C8  120.9
C3-N4-C5  117.2
N4-C5-C6  121.3
C5-C6-N7  122.4
C6-N7-C8  116.3
N7-C8-O9  116.8
N7-C8-C3  122.0
O9-C8-C3  121.2